Tautomeric equilibria (computed, isolated molecules, 298.15 K, ±0.6 kcal/mol)

| tautomer A | tautomer B | ΔH (A to B) (kcal/mol) | ΔG (A to B) (kcal/mol) |
| --- | --- | --- | --- |
| CCc1ccc2nc(CO)[nH]c2c1 | CCc1ccc2[nH]c(CO)nc2c1 | -0.1 | -0.1 |